**Computed conformers (gas phase, atoms numbered as in the SMILES, hydrogens last, machine-learned potential, ±0.1 kcal/mol)**

CC(=O)C/C=C\[C@@H](O)F:

conformer: shape, relative energy (kcal/mol)
- 1: C1-C2-C4-C5 159°; C2-C4-C5-C6 72°; C5-C6-C7-O8 -92°; C6-C7-O8-H18 48°; hydrogen bond O8-H···O3 1.90 Å, 0.00
- 2: C1-C2-C4-C5 -117°; C2-C4-C5-C6 -88°; C5-C6-C7-O8 21°; C6-C7-O8-H18 42°; hydrogen bond O8-H···O3 1.84 Å, 0.71
- 3: C1-C2-C4-C5 -125°; C2-C4-C5-C6 -88°; C5-C6-C7-O8 23°; C6-C7-O8-H18 42°; hydrogen bond O8-H···O3 1.85 Å, 0.73
- 4: C1-C2-C4-C5 -151°; C2-C4-C5-C6 -75°; C5-C6-C7-O8 101°; C6-C7-O8-H18 -58°; hydrogen bond O8-H···O3 1.99 Å, 3.72

C=Cc1cccc(/C=N/O)c1:

- 1: C1-C2-C3-C4 0°; C6-C7-C8-N9 -180°; C8-N9-O10-H19 180°, 0.00
- 2: C1-C2-C3-C4 -174°; C6-C7-C8-N9 2°; C8-N9-O10-H19 -180°, 0.04
- 3: C1-C2-C3-C4 173°; C6-C7-C8-N9 178°; C8-N9-O10-H19 180°, 0.11
- 4: C1-C2-C3-C4 -7°; C6-C7-C8-N9 2°; C8-N9-O10-H19 -180°, 0.14

CN[C@@]1(NC(C)=O)C[C@@H]1C#N:

- 1: C1-N2-C3-N4 55°; N2-C3-N4-C5 64°; C3-N4-C5-C6 -178°, 0.00
- 2: C1-N2-C3-N4 -62°; N2-C3-N4-C5 97°; C3-N4-C5-C6 172°, 1.78
- 3: C1-N2-C3-N4 -75°; N2-C3-N4-C5 98°; C3-N4-C5-C6 -177°, 4.49
- 4: C1-N2-C3-N4 -59°; N2-C3-N4-C5 -68°; C3-N4-C5-C6 -17°, 4.84
- 5: C1-N2-C3-N4 53°; N2-C3-N4-C5 78°; C3-N4-C5-C6 12°, 4.88

OC(O)(CCCl)c1ccc(C(F)(F)F)cc1:

- 1: H17-O1-C2-O3 -54°; O1-C2-O3-H18 -73°; O1-C2-C4-C5 49°; C2-C4-C5-Cl6 69°; O1-C2-C7-C8 37°, 0.00
- 2: H17-O1-C2-O3 -62°; O1-C2-O3-H18 -57°; O1-C2-C4-C5 -179°; C2-C4-C5-Cl6 178°; O1-C2-C7-C8 -36°, 1.29
- 3: H17-O1-C2-O3 -56°; O1-C2-O3-H18 -79°; O1-C2-C4-C5 177°; C2-C4-C5-Cl6 -79°; O1-C2-C7-C8 40°, 1.77
- 4: H17-O1-C2-O3 -63°; O1-C2-O3-H18 -53°; O1-C2-C4-C5 56°; C2-C4-C5-Cl6 -180°; O1-C2-C7-C8 41°, 2.11
- 5: H17-O1-C2-O3 -73°; O1-C2-O3-H18 73°; O1-C2-C4-C5 60°; C2-C4-C5-Cl6 -180°; O1-C2-C7-C8 -153°, 3.04

N[C@@H](C=O)/C=C/C=O:

- 1: H9-N1-C2-C3 28°; N1-C2-C3-O4 -11°; N1-C2-C5-C6 140°; C5-C6-C7-O8 -179°, 0.00
- 2: H9-N1-C2-C3 24°; N1-C2-C3-O4 -11°; N1-C2-C5-C6 -4°; C5-C6-C7-O8 -180°, 0.08
- 3: H9-N1-C2-C3 162°; N1-C2-C3-O4 155°; N1-C2-C5-C6 10°; C5-C6-C7-O8 -180°, 0.60
- 4: H9-N1-C2-C3 -40°; N1-C2-C3-O4 8°; N1-C2-C5-C6 146°; C5-C6-C7-O8 -179°, 0.89
- 5: H9-N1-C2-C3 -50°; N1-C2-C3-O4 1°; N1-C2-C5-C6 5°; C5-C6-C7-O8 1°, 1.43

N[C@@H](C=O)/C=C\C=O:

- 1: H9-N1-C2-C3 17°; N1-C2-C3-O4 -8°; N1-C2-C5-C6 157°; C5-C6-C7-O8 14°; hydrogen bond N1-H···O4 2.17 Å, 0.00
- 2: H9-N1-C2-C3 -154°; N1-C2-C3-O4 15°; N1-C2-C5-C6 149°; C5-C6-C7-O8 18°, 1.34
- 3: H9-N1-C2-C3 -46°; N1-C2-C3-O4 6°; N1-C2-C5-C6 155°; C5-C6-C7-O8 176°, 2.09
- 4: H9-N1-C2-C3 169°; N1-C2-C3-O4 162°; N1-C2-C5-C6 -70°; C5-C6-C7-O8 12°; hydrogen bond N1-H···O8 2.19 Å, 2.33
- 5: H9-N1-C2-C3 34°; N1-C2-C3-O4 -11°; N1-C2-C5-C6 -39°; C5-C6-C7-O8 178°, 3.39